Bond strengths, computed (isolated molecules, 298.15 K, some bonds left out, machine-learned potential, ±0.5 kcal/mol):

CCc1ncccc1F:

bond: radicals formed | bond dissociation enthalpy (kcal/mol)
C-C: methyl radical, [CH3] + [CH2]c1ncccc1F | 78.8
C-H: C[CH]c1ncccc1F + hydrogen atom, [H] | 87.3
C-C: ethyl radical, [CH2]C + Fc1[c]nccc1 | 100.0
C-H: [CH2]Cc1ncccc1F + hydrogen atom, [H] | 102.1
C-H: CCc1n[c]ccc1F + hydrogen atom, [H] | 108.2
C-H: CCc1nc[c]cc1F + hydrogen atom, [H] | 113.3
C-H: CCc1ncc[c]c1F + hydrogen atom, [H] | 114.5
C-F: CCc1[c]cccn1 + fluorine atom, [F] | 125.3

CCc1ncccc1NC(C)=O:

C-C: methyl radical, [CH3] + [CH2]c1ncccc1NC(C)=O | 78.5
C-N: CCc1ncccc1[NH] + acetyl radical, C[C]=O | 82.2
C-H: C[CH]c1ncccc1NC(C)=O + hydrogen atom, [H] | 87.7
C-C: CCc1ncccc1N[C]=O + methyl radical, [CH3] | 88.1
N-H: CCc1ncccc1[N]C(C)=O + hydrogen atom, [H] | 95.5
C-C: ethyl radical, [CH2]C + CC(=O)Nc1[c]nccc1 | 96.7
C-H: [CH2]C(=O)Nc1cccnc1CC + hydrogen atom, [H] | 97.8
C-H: [CH2]Cc1ncccc1NC(C)=O + hydrogen atom, [H] | 100.4
C-H: CCc1n[c]ccc1NC(C)=O + hydrogen atom, [H] | 108.0
C-N: CCc1[c]cccn1 + CC([NH])=O | 108.9
C-H: CCc1ncc[c]c1NC(C)=O + hydrogen atom, [H] | 112.5
C-H: CCc1nc[c]cc1NC(C)=O + hydrogen atom, [H] | 113.2

CCc1ncccc1OC:

C-O: CCc1ncccc1[O] + methyl radical, [CH3] | 63.8
C-C: methyl radical, [CH3] + [CH2]c1ncccc1OC | 78.0
C-H: C[CH]c1ncccc1OC + hydrogen atom, [H] | 86.9
C-C: ethyl radical, [CH2]C + COc1[c]nccc1 | 97.2
C-H: [CH2]Oc1cccnc1CC + hydrogen atom, [H] | 97.7
C-O: CCc1[c]cccn1 + methoxy radical, C[O] | 101.1
C-H: [CH2]Cc1ncccc1OC + hydrogen atom, [H] | 101.9
C-H: CCc1n[c]ccc1OC + hydrogen atom, [H] | 108.3
C-H: CCc1ncc[c]c1OC + hydrogen atom, [H] | 111.8
C-H: CCc1nc[c]cc1OC + hydrogen atom, [H] | 112.8

CCc1ncccc1OC(C)=O:

C-O: CCc1ncccc1[O] + acetyl radical, C[C]=O | 75.3
C-C: methyl radical, [CH3] + [CH2]c1ncccc1OC(C)=O | 79.3
C-C: CCc1ncccc1O[C]=O + methyl radical, [CH3] | 94.0
C-H: [CH2]C(=O)Oc1cccnc1CC + hydrogen atom, [H] | 98.6
C-O: CCc1[c]cccn1 + CC([O])=O | 99.6
C-C: ethyl radical, [CH2]C + CC(=O)Oc1[c]nccc1 | 100.2
C-H: [CH2]Cc1ncccc1OC(C)=O + hydrogen atom, [H] | 101.5
C-H: CCc1n[c]ccc1OC(C)=O + hydrogen atom, [H] | 107.6
C-H: CCc1nc[c]cc1OC(C)=O + hydrogen atom, [H] | 113.4
C-H: CCc1ncc[c]c1OC(C)=O + hydrogen atom, [H] | 113.4

CCc1ncccc1S:

C-C: methyl radical, [CH3] + [CH2]c1ncccc1S | 78.6
S-H: CCc1ncccc1[S] + hydrogen atom, [H] | 80.6
C-S: CCc1[c]cccn1 + sulfanyl radical, [SH] | 87.5
C-C: ethyl radical, [CH2]C + Sc1[c]nccc1 | 98.7
C-H: [CH2]Cc1ncccc1S + hydrogen atom, [H] | 101.8
C-H: CCc1n[c]ccc1S + hydrogen atom, [H] | 107.7
C-H: CCc1ncc[c]c1S + hydrogen atom, [H] | 111.8
C-H: CCc1nc[c]cc1S + hydrogen atom, [H] | 113.3

CCc1ncccc1S(C)(=O)=O:

C-S: CCc1ncccc1[S](=O)=O + methyl radical, [CH3] | 71.8
C-C: methyl radical, [CH3] + [CH2]c1ncccc1S(C)(=O)=O | 79.1
C-S: CCc1[c]cccn1 + C[S](=O)=O | 80.9
C-H: C[CH]c1ncccc1S(C)(=O)=O + hydrogen atom, [H] | 87.7
C-C: ethyl radical, [CH2]C + CS(=O)(=O)c1[c]nccc1 | 99.5
C-H: [CH2]Cc1ncccc1S(C)(=O)=O + hydrogen atom, [H] | 101.8
C-H: [CH2]S(=O)(=O)c1cccnc1CC + hydrogen atom, [H] | 104.3
C-H: CCc1n[c]ccc1S(C)(=O)=O + hydrogen atom, [H] | 107.3
C-H: CCc1ncc[c]c1S(C)(=O)=O + hydrogen atom, [H] | 113.7
C-H: CCc1nc[c]cc1S(C)(=O)=O + hydrogen atom, [H] | 114.0

CN(C)c1cccnc1-c1ccccc1:

C-N: methyl radical, [CH3] + C[N]c1cccnc1-c1ccccc1 | 69.6
C-N: C[N]C + [c]1cccnc1-c1ccccc1 | 90.8
C-H: [CH2]N(C)c1cccnc1-c1ccccc1 + hydrogen atom, [H] | 90.9
C-H: CN(C)c1cc[c]nc1-c1ccccc1 + hydrogen atom, [H] | 107.7
C-C: CN(C)c1[c]nccc1 + phenyl radical, [c]1ccccc1 | 108.7
C-H: CN(C)c1[c]ccnc1-c1ccccc1 + hydrogen atom, [H] | 111.2
C-H: CN(C)c1cccnc1-c1[c]cccc1 + hydrogen atom, [H] | 111.6
C-H: CN(C)c1cccnc1-c1c[c]ccc1 + hydrogen atom, [H] | 112.4
C-H: CN(C)c1c[c]cnc1-c1ccccc1 + hydrogen atom, [H] | 112.6
C-H: CN(C)c1cccnc1-c1cc[c]cc1 + hydrogen atom, [H] | 112.7

CN(C)c1cccnc1C(=O)O:

C-N: methyl radical, [CH3] + C[N]c1cccnc1C(=O)O | 71.8
C-H: [CH2]N(C)c1cccnc1C(=O)O + hydrogen atom, [H] | 92.9
C-N: C[N]C + O=C(O)c1[c]cccn1 | 93.9
C-C: CN(C)c1[c]nccc1 + O=[C]O | 96.2
O-H: CN(C)c1cccnc1C([O])=O + hydrogen atom, [H] | 107.8
C-H: CN(C)c1cc[c]nc1C(=O)O + hydrogen atom, [H] | 109.6
C-O: CN(C)c1cccnc1[C]=O + hydroxyl radical, [OH] | 111.5
C-H: CN(C)c1[c]ccnc1C(=O)O + hydrogen atom, [H] | 111.8
C-H: CN(C)c1c[c]cnc1C(=O)O + hydrogen atom, [H] | 112.9